Electron affinities of radicals, calculated (gas phase, 298.15 K, ±0.5 kcal/mol):

radical,anion,electron affinity (kcal/mol)
CC(C)c1nnc([S])s1,CC(C)c1nnc([S-])s1,69.0
[S]C1CCC(S)CC1,[S-]C1CCC(S)CC1,53.4
[O]C(=O)C1COC(O)C1,O=C([O-])C1COC(O)C1,93.9
O=C(O)[C]1COC(O)C1,O=C(O)[C-]1COC(O)C1,45.3